**Computed bond dissociation enthalpies (gas phase, 298.15 K, some bonds left out, from a machine-learned potential, ±0.5 kcal/mol)**

**CC(=O)NCOC(=O)C(O)Br**

bond	radicals formed	bond dissociation enthalpy (kcal/mol)
C-C	[CH3] + O=[C]NCOC(=O)C(O)Br	89.8
C-N	C[C]=O + [NH]COC(=O)C(O)Br	98.2
C-N	CC([NH])=O + [CH2]OC(=O)C(O)Br	99.4
C-O	CC(=O)NC[O] + O=[C]C(O)Br	102.9
C-C	CC(=O)NCO[C]=O + O[CH]Br	89.2
C-O	CC(=O)NCOC(=O)[CH]Br + [OH]	91.3
C-Br	CC(=O)NCOC(=O)[CH]O + [Br]	55.1
C-H	[CH2]C(=O)NCOC(=O)C(O)Br + [H]	98.4
N-H	CC(=O)[N]COC(=O)C(O)Br + [H]	111.8
C-H	CC(=O)N[CH]OC(=O)C(O)Br + [H]	99.0
C-H	CC(=O)NCOC(=O)[C](O)Br + [H]	92.9
O-H	CC(=O)NCOC(=O)C([O])Br + [H]	110.8

**CC(=O)NCOC(=O)C(O)C(C)(C)C**

bond	radicals formed	bond dissociation enthalpy (kcal/mol)
C-C	[CH3] + CC(C)(C)C(O)C(=O)OCN[C]=O	89.6
C-N	C[C]=O + CC(C)(C)C(O)C(=O)OC[NH]	98.6
C-N	CC([NH])=O + [CH2]OC(=O)C(O)C(C)(C)C	99.2
C-O	CC(=O)NC[O] + CC(C)(C)C(O)[C]=O	100.9
C-C	CC(=O)NCO[C]=O + CC(C)(C)[CH]O	90.5
C-O	CC(=O)NCOC(=O)[CH]C(C)(C)C + [OH]	92.6
C-C	CC(=O)NCOC(=O)[CH]O + C[C](C)C	72.1
C-C	C[C](C)C(O)C(=O)OCNC(C)=O + [CH3]	86.7
C-H	[CH2]C(=O)NCOC(=O)C(O)C(C)(C)C + [H]	98.4
N-H	CC(=O)[N]COC(=O)C(O)C(C)(C)C + [H]	110.8
C-H	CC(=O)N[CH]OC(=O)C(O)C(C)(C)C + [H]	99.5
C-H	CC(=O)NCOC(=O)[C](O)C(C)(C)C + [H]	84.2
O-H	CC(=O)NCOC(=O)C([O])C(C)(C)C + [H]	108.4
C-H	[CH2]C(C)(C)C(O)C(=O)OCNC(C)=O + [H]	102.7

**CC(=O)NCOC(=O)C(O)C(F)(F)F**

bond	radicals formed	bond dissociation enthalpy (kcal/mol)
C-C	[CH3] + O=[C]NCOC(=O)C(O)C(F)(F)F	90.0
C-N	C[C]=O + [NH]COC(=O)C(O)C(F)(F)F	98.0
C-N	CC([NH])=O + [CH2]OC(=O)C(O)C(F)(F)F	99.5
C-O	[CH2]NC(C)=O + [O]C(=O)C(O)C(F)(F)F	90.5
C-O	CC(=O)NC[O] + O=[C]C(O)C(F)(F)F	102.9
C-C	CC(=O)NCO[C]=O + O[CH]C(F)(F)F	87.4
C-O	CC(=O)NCOC(=O)[CH]C(F)(F)F + [OH]	93.0
C-C	CC(=O)NCOC(=O)[CH]O + F[C](F)F	79.9
C-F	CC(=O)NCOC(=O)C(O)[C](F)F + [F]	126.3
C-H	[CH2]C(=O)NCOC(=O)C(O)C(F)(F)F + [H]	98.4
N-H	CC(=O)[N]COC(=O)C(O)C(F)(F)F + [H]	110.7
C-H	CC(=O)N[CH]OC(=O)C(O)C(F)(F)F + [H]	99.3
C-H	CC(=O)NCOC(=O)[C](O)C(F)(F)F + [H]	90.0
O-H	CC(=O)NCOC(=O)C([O])C(F)(F)F + [H]	113.3

**CC(=O)NCOC(=O)C(O)C=O**

bond	radicals formed	bond dissociation enthalpy (kcal/mol)
C-C	[CH3] + O=[C]NCOC(=O)C(O)C=O	89.5
C-N	C[C]=O + [NH]COC(=O)C(O)C=O	97.5
C-N	CC([NH])=O + [CH2]OC(=O)C(O)C=O	98.7
C-O	[CH2]NC(C)=O + [O]C(=O)C(O)C=O	87.6
C-O	CC(=O)NC[O] + O=[C]C(O)C=O	99.5
C-C	CC(=O)NCO[C]=O + O=C[CH]O	69.6
C-O	CC(=O)NCOC(=O)[CH]C=O + [OH]	84.4
C-C	CC(=O)NCOC(=O)[CH]O + [CH]=O	64.8
C-H	[CH2]C(=O)NCOC(=O)C(O)C=O + [H]	97.8
N-H	CC(=O)[N]COC(=O)C(O)C=O + [H]	110.0
C-H	CC(=O)N[CH]OC(=O)C(O)C=O + [H]	98.8
C-H	CC(=O)NCOC(=O)[C](O)C=O + [H]	75.4
O-H	CC(=O)NCOC(=O)C([O])C=O + [H]	109.0
C-H	CC(=O)NCOC(=O)C(O)[C]=O + [H]	90.1

**CC(=O)NCOC(=O)C(O)CN**

bond	radicals formed	bond dissociation enthalpy (kcal/mol)
C-C	[CH3] + NCC(O)C(=O)OCN[C]=O	89.4
C-N	C[C]=O + [NH]COC(=O)C(O)CN	98.0
C-N	CC([NH])=O + [CH2]OC(=O)C(O)CN	98.3
C-O	[CH2]NC(C)=O + NCC(O)C([O])=O	86.0
C-O	CC(=O)NC[O] + NCC(O)[C]=O	101.2
C-C	CC(=O)NCO[C]=O + NC[CH]O	88.0
C-O	CC(=O)NCOC(=O)[CH]CN + [OH]	91.6
C-C	CC(=O)NCOC(=O)[CH]O + [CH2]N	69.0
C-N	[CH2]C(O)C(=O)OCNC(C)=O + [NH2]	87.3
C-H	[CH2]C(=O)NCOC(=O)C(O)CN + [H]	97.6
N-H	CC(=O)[N]COC(=O)C(O)CN + [H]	108.5
C-H	CC(=O)N[CH]OC(=O)C(O)CN + [H]	99.9
C-H	CC(=O)NCOC(=O)[C](O)CN + [H]	84.2
O-H	CC(=O)NCOC(=O)C([O])CN + [H]	109.1
C-H	CC(=O)NCOC(=O)C(O)[CH]N + [H]	93.6
N-H	CC(=O)NCOC(=O)C(O)C[NH] + [H]	101.4

**CC(=O)NCOC(=O)C(O)CO**

bond	radicals formed	bond dissociation enthalpy (kcal/mol)
C-C	[CH3] + O=[C]NCOC(=O)C(O)CO	89.6
C-N	C[C]=O + [NH]COC(=O)C(O)CO	98.3
C-N	CC([NH])=O + [CH2]OC(=O)C(O)CO	99.6
C-O	[CH2]NC(C)=O + [O]C(=O)C(O)CO	90.0
C-O	CC(=O)NC[O] + O=[C]C(O)CO	103.2
C-C	CC(=O)NCO[C]=O + O[CH]CO	90.7
C-O	CC(=O)NCOC(=O)[CH]CO + [OH]	91.8
C-C	CC(=O)NCOC(=O)[CH]O + [CH2]O	74.5
C-O	[CH2]C(O)C(=O)OCNC(C)=O + [OH]	97.0
C-H	[CH2]C(=O)NCOC(=O)C(O)CO + [H]	98.4
N-H	CC(=O)[N]COC(=O)C(O)CO + [H]	111.7
C-H	CC(=O)N[CH]OC(=O)C(O)CO + [H]	101.6
C-H	CC(=O)NCOC(=O)[C](O)CO + [H]	85.9
O-H	CC(=O)NCOC(=O)C([O])CO + [H]	111.6
C-H	CC(=O)NCOC(=O)C(O)[CH]O + [H]	96.0
O-H	CC(=O)NCOC(=O)C(O)C[O] + [H]	107.9

**CC(=O)NCOC(=O)C(O)Cc1ccccc1**

bond	radicals formed	bond dissociation enthalpy (kcal/mol)
C-C	[CH3] + O=[C]NCOC(=O)C(O)Cc1ccccc1	89.6
C-N	C[C]=O + [NH]COC(=O)C(O)Cc1ccccc1	98.3
C-N	CC([NH])=O + [CH2]OC(=O)C(O)Cc1ccccc1	99.7
C-O	[CH2]NC(C)=O + [O]C(=O)C(O)Cc1ccccc1	89.0
C-O	CC(=O)NC[O] + O=[C]C(O)Cc1ccccc1	103.1
C-C	CC(=O)NCO[C]=O + O[CH]Cc1ccccc1	91.4
C-O	CC(=O)NCOC(=O)[CH]Cc1ccccc1 + [OH]	91.4
C-C	CC(=O)NCOC(=O)[CH]O + [CH2]c1ccccc1	64.8
C-C	[CH2]C(O)C(=O)OCNC(C)=O + [c]1ccccc1	105.0
C-H	[CH2]C(=O)NCOC(=O)C(O)Cc1ccccc1 + [H]	98.4
N-H	CC(=O)[N]COC(=O)C(O)Cc1ccccc1 + [H]	110.6
C-H	CC(=O)N[CH]OC(=O)C(O)Cc1ccccc1 + [H]	98.9
C-H	CC(=O)NCOC(=O)[C](O)Cc1ccccc1 + [H]	83.3
O-H	CC(=O)NCOC(=O)C([O])Cc1ccccc1 + [H]	111.0
C-H	CC(=O)NCOC(=O)C(O)[CH]c1ccccc1 + [H]	90.7
C-H	CC(=O)NCOC(=O)C(O)Cc1[c]cccc1 + [H]	112.5
C-H	CC(=O)NCOC(=O)C(O)Cc1c[c]ccc1 + [H]	112.5
C-H	CC(=O)NCOC(=O)C(O)Cc1cc[c]cc1 + [H]	112.9

**CC(=O)NCOC(=O)C(O)Cl**

bond	radicals formed	bond dissociation enthalpy (kcal/mol)
C-C	[CH3] + O=[C]NCOC(=O)C(O)Cl	89.9
C-N	C[C]=O + [NH]COC(=O)C(O)Cl	98.2
C-N	CC([NH])=O + [CH2]OC(=O)C(O)Cl	99.5
C-O	CC(=O)NC[O] + O=[C]C(O)Cl	103.1
C-C	CC(=O)NCO[C]=O + O[CH]Cl	88.1
C-O	CC(=O)NCOC(=O)[CH]Cl + [OH]	90.4
C-Cl	CC(=O)NCOC(=O)[CH]O + [Cl]	69.0
C-H	[CH2]C(=O)NCOC(=O)C(O)Cl + [H]	98.4
N-H	CC(=O)[N]COC(=O)C(O)Cl + [H]	111.9
C-H	CC(=O)N[CH]OC(=O)C(O)Cl + [H]	99.1
C-H	CC(=O)NCOC(=O)[C](O)Cl + [H]	86.9
O-H	CC(=O)NCOC(=O)C([O])Cl + [H]	111.0